Calculated reaction energies (isolated molecules, 298.15 K, ±3 kJ/mol):

reaction: type; reaction enthalpy (kJ/mol); Gibbs energy of reaction (kJ/mol)
OB(O)C(Cl)(Cl)Cl + Cl ⇌ OB(O)C(Cl)Cl + ClCl: reverse of the chlorination of a saturated carbon; 96.5; 92.9
OB(O)C(O)Cl + Cl ⇌ OB(O)C(Cl)Cl + O: reverse of the exchange of chlorine for hydroxyl; -0.6; -3.0
Clc1ccc2ccc(C3CC3)nc2c1Cl + Cl ⇌ Clc1ccc2ccc(C3CC3)nc2c1 + ClCl: reverse of the chlorination of the aromatic ring; 108.5; 105.5
Clc1ccc2ccc(C3CC3Cl)nc2c1 + Cl ⇌ Clc1ccc2ccc(C3CC3)nc2c1 + ClCl: reverse of the chlorination of a saturated carbon; 118.2; 115.5
CCCc1ccc2ccc(Cl)cc2n1 ⇌ Clc1ccc2ccc(C3CC3)nc2c1 + [H][H]: reverse of the opening of the three-membered ring with hydrogen; 141.9; 110.4
O=[N+]([O-])c1cc2ccc(Cl)cc2nc1C1CC1 + O ⇌ Clc1ccc2ccc(C3CC3)nc2c1 + O[N+](=O)[O-]: reverse of the nitration of the aromatic ring with nitric acid; 104.6; 98.5